# Bonds broken and formed, calculated (gas phase, 298.15 K, bond dissociation enthalpies in kJ/mol, ±2 kJ/mol)

NS(=O)(=O)c1nc[nH]n1 + Cl (hydrogen chloride) -> NS(=O)(=O)c1n[nH]c(Cl)n1 + [H][H] (hydrogen); broken C-H in NS(=O)(=O)c1nc[nH]n1 498.5, Cl-H in Cl (hydrogen chloride) 431.1; formed C-Cl in NS(=O)(=O)c1n[nH]c(Cl)n1 416.2, H-H in [H][H] (hydrogen) 435.4; ΔH 929.6 - 851.6 = 78.0 kJ/mol